One bond to hydrogen stretched or pressed, computed positions (Å) and forces (kcal/mol/Å, ±0.2). Atoms in the order of the SMILES, hydrogens last

molecule	bond	relaxed length (Å)	length (Å)	force on H, away from its neighbour (kcal/mol/Å)	energy above the relaxed shape (kcal/mol)
CS(=O)(=O)[SiH2]CCO	O8–H18	0.965	1.254	-119.7	24.6

**CS(=O)(=O)[SiH2]CCO**

18
positions, forces
C 1.998 0.793 -1.891 -2.1 -0.9 -2.4
S 0.452 0.704 -1.030 6.8 6.3 10.0
O -0.441 -0.080 -1.866 -7.2 -6.2 -8.5
O 0.064 2.052 -0.680 -0.4 -1.7 -1.9
Si 0.807 -0.383 0.872 -3.8 -3.4 2.2
C -0.792 -0.238 1.813 0.2 1.3 0.3
C -2.013 -0.485 0.922 3.3 -0.4 -8.5
O -1.821 -1.620 0.094 33.3 33.9 -105.9
H 2.353 -0.215 -2.089 0.1 0.0 -0.1
H 2.704 1.362 -1.293 -0.3 0.1 0.8
H 1.781 1.310 -2.825 0.4 0.0 0.1
H 1.229 -1.741 0.497 0.5 0.5 -0.4
H 1.927 0.346 1.495 0.4 0.6 -1.0
H -0.757 -0.980 2.615 0.4 -0.2 -0.2
H -0.846 0.748 2.278 0.2 0.3 0.6
H -2.211 0.403 0.318 -0.5 1.4 1.9
H -2.889 -0.671 1.540 -1.3 -0.3 1.1
H -1.457 -1.204 -1.032 -29.8 -31.4 112.1